# Calculated conformers (gas phase, atoms numbered as in the SMILES, hydrogens last, ±0.4 kJ/mol)

## CO[P@](C)(=O)OCCO

| conformer | shape | ΔE (kJ/mol) |
| --- | --- | --- |
| 1 | C1-O2-P3-C4 114°; O2-P3-O6-C7 58°; P3-O6-C7-C8 72°; O6-C7-C8-O9 -77°; C7-C8-O9-H20 69°; hydrogen bond O9-H···O5 1.86 Å | 0.00 |
| 2 | C1-O2-P3-C4 177°; O2-P3-O6-C7 134°; P3-O6-C7-C8 81°; O6-C7-C8-O9 -58°; C7-C8-O9-H20 -32°; hydrogen bond O9-H···O5 2.04 Å | 2.87 |
| 3 | C1-O2-P3-C4 93°; O2-P3-O6-C7 64°; P3-O6-C7-C8 35°; O6-C7-C8-O9 58°; C7-C8-O9-H20 -80°; hydrogen bond O9-H···O5 1.94 Å | 5.63 |
| 4 | C1-O2-P3-C4 174°; O2-P3-O6-C7 177°; P3-O6-C7-C8 -31°; O6-C7-C8-O9 -60°; C7-C8-O9-H20 80°; hydrogen bond O9-H···O5 1.90 Å | 8.10 |
| 5 | C1-O2-P3-C4 97°; O2-P3-O6-C7 85°; P3-O6-C7-C8 -108°; O6-C7-C8-O9 70°; C7-C8-O9-H20 -52° | 10.21 |

## CO[P@](C)(=O)OCF

| conformer | shape | ΔE (kJ/mol) |
| --- | --- | --- |
| 1 | C1-O2-P3-C4 172°; O2-P3-O6-C7 108°; P3-O6-C7-F8 -85° | 0.00 |
| 2 | C1-O2-P3-C4 175°; O2-P3-O6-C7 156°; P3-O6-C7-F8 80° | 0.62 |
| 3 | C1-O2-P3-C4 91°; O2-P3-O6-C7 154°; P3-O6-C7-F8 80° | 9.43 |
| 4 | C1-O2-P3-C4 165°; O2-P3-O6-C7 -42°; P3-O6-C7-F8 -79° | 12.01 |